Electron affinities of radicals, computed (gas phase, 298.15 K, from a machine-learned potential, ±0.5 kcal/mol)

{"radical": "[NH]CN1CC(N)CC1=O", "anion": "[NH-]CN1CC(N)CC1=O", "electron_affinity_kcal_per_mol": 33.4}
{"radical": "[NH]C1CC(=O)N(CN)C1", "anion": "[NH-]C1CC(=O)N(CN)C1", "electron_affinity_kcal_per_mol": 35.7}
{"radical": "NCN1CC(N)[CH]C1=O", "anion": "NCN1CC(N)[CH-]C1=O", "electron_affinity_kcal_per_mol": 42.8}
{"radical": "CC1[CH]C(=O)N(CO)C1", "anion": "CC1[CH-]C(=O)N(CO)C1", "electron_affinity_kcal_per_mol": 42.9}
{"radical": "N#CCCCC[CH]C(N)=O", "anion": "N#CCCCC[CH-]C(N)=O", "electron_affinity_kcal_per_mol": 44.5}
{"radical": "N#C[CH]CCCCC(N)=O", "anion": "N#C[CH-]CCCCC(N)=O", "electron_affinity_kcal_per_mol": 46.6}
{"radical": "[CH2]C(=O)Nc1nc(F)cs1", "anion": "[CH2-]C(=O)Nc1nc(F)cs1", "electron_affinity_kcal_per_mol": 56.1}
{"radical": "CC1CC(=O)N(C[O])C1", "anion": "CC1CC(=O)N(C[O-])C1", "electron_affinity_kcal_per_mol": 56.6}
{"radical": "CC(=O)[N]c1nc(F)cs1", "anion": "CC(=O)[N-]c1nc(F)cs1", "electron_affinity_kcal_per_mol": 73.2}
{"radical": "N#CCCCCCC([NH])=O", "anion": "N#CCCCCCC([NH-])=O", "electron_affinity_kcal_per_mol": 76.0}
{"radical": "CC(C)(C)C1=CN=N[N]1", "anion": "CC(C)(C)c1cnn[n-]1", "electron_affinity_kcal_per_mol": 77.0}